A distorted molecule, calculated positions (Å) and forces (kJ/mol/Å, ±0.9). Atoms in the order of the SMILES, hydrogens last

# CC(C)/C=C/C=C/C#N

Energy above the relaxed shape: 27.2 kJ/mol

atom,x (Å),y (Å),z (Å),Fx (kJ/mol/Å),Fy (kJ/mol/Å),Fz (kJ/mol/Å)
C1,0.785,-0.306,2.538,-216.5,402.2,48.6
C2,0.152,-0.910,1.329,11.7,-83.6,-46.0
C3,0.808,-2.276,1.130,-11.6,-25.8,-35.6
C4,0.336,-0.064,0.110,6.2,4.7,10.0
C5,-0.657,0.423,-0.647,-0.3,-1.1,1.5
C6,-0.419,1.237,-1.818,-1.6,-1.4,-1.0
C7,-1.406,1.735,-2.585,-0.7,1.0,-1.5
C8,-1.139,2.535,-3.736,-1.7,-4.9,7.5
N9,-0.938,3.187,-4.672,1.4,3.7,-5.6
H10,1.807,-0.042,2.422,99.4,-19.7,-17.5
H11,0.602,-0.822,3.446,5.2,-82.2,63.3
H12,0.260,0.754,2.723,101.5,-195.2,-29.5
H13,-0.920,-1.055,1.485,5.3,5.2,8.7
H14,0.672,-2.898,2.015,-0.8,2.1,-0.2
H15,0.383,-2.797,0.274,2.7,-7.4,-2.3
H16,1.880,-2.162,0.961,-2.6,1.2,0.2
H17,1.364,0.162,-0.166,0.0,0.3,-0.7
H18,-1.688,0.209,-0.387,0.3,0.5,0.2
H19,0.610,1.449,-2.081,0.8,0.5,-0.1
H20,-2.446,1.545,-2.357,1.4,0.2,-0.1